**Calculated bond dissociation enthalpies (isolated molecules, 298.15 K, from a machine-learned potential, ±0.5 kcal/mol)**

C=CN1CC1CCO:

{"bond": "C-C", "radicals_formed": "[CH2]C1CN1C=C + [CH2]O", "bond_dissociation_enthalpy_kcal_per_mol": 87.2}
{"bond": "C-N", "radicals_formed": "vinyl radical, [CH]=C + OCCC1C[N]1", "bond_dissociation_enthalpy_kcal_per_mol": 92.7}
{"bond": "C-H", "radicals_formed": "C=CN1CC1C[CH]O + hydrogen atom, [H]", "bond_dissociation_enthalpy_kcal_per_mol": 92.7}
{"bond": "C-O", "radicals_formed": "[CH2]CC1CN1C=C + hydroxyl radical, [OH]", "bond_dissociation_enthalpy_kcal_per_mol": 96.6}
{"bond": "C-C", "radicals_formed": "C=CN1[CH]C1 + [CH2]CO", "bond_dissociation_enthalpy_kcal_per_mol": 97.2}
{"bond": "C-H", "radicals_formed": "C=CN1CC1[CH]CO + hydrogen atom, [H]", "bond_dissociation_enthalpy_kcal_per_mol": 98.0}
{"bond": "C-H", "radicals_formed": "C=CN1C[C]1CCO + hydrogen atom, [H]", "bond_dissociation_enthalpy_kcal_per_mol": 104.7}
{"bond": "C-H", "radicals_formed": "C=[C]N1CC1CCO + hydrogen atom, [H]", "bond_dissociation_enthalpy_kcal_per_mol": 105.4}
{"bond": "O-H", "radicals_formed": "C=CN1CC1CC[O] + hydrogen atom, [H]", "bond_dissociation_enthalpy_kcal_per_mol": 106.8}
{"bond": "C-H", "radicals_formed": "C=CN1[CH]C1CCO + hydrogen atom, [H]", "bond_dissociation_enthalpy_kcal_per_mol": 107.0}
{"bond": "C-H", "radicals_formed": "[CH]=CN1CC1CCO + hydrogen atom, [H]", "bond_dissociation_enthalpy_kcal_per_mol": 113.7}

CC1CCC2CSC2C1:

{"bond": "C-C", "radicals_formed": "methyl radical, [CH3] + [CH]1CCC2CSC2C1", "bond_dissociation_enthalpy_kcal_per_mol": 89.0}
{"bond": "C-H", "radicals_formed": "CC1CCC2CS[C]2C1 + hydrogen atom, [H]", "bond_dissociation_enthalpy_kcal_per_mol": 91.9}
{"bond": "C-H", "radicals_formed": "CC1CCC2[CH]SC2C1 + hydrogen atom, [H]", "bond_dissociation_enthalpy_kcal_per_mol": 95.1}
{"bond": "C-H", "radicals_formed": "CC1[CH]C2SCC2CC1 + hydrogen atom, [H]", "bond_dissociation_enthalpy_kcal_per_mol": 95.6}
{"bond": "C-H", "radicals_formed": "C[C]1CCC2CSC2C1 + hydrogen atom, [H]", "bond_dissociation_enthalpy_kcal_per_mol": 96.9}
{"bond": "C-H", "radicals_formed": "CC1CC[C]2CSC2C1 + hydrogen atom, [H]", "bond_dissociation_enthalpy_kcal_per_mol": 97.5}
{"bond": "C-H", "radicals_formed": "CC1C[CH]C2CSC2C1 + hydrogen atom, [H]", "bond_dissociation_enthalpy_kcal_per_mol": 97.6}
{"bond": "C-H", "radicals_formed": "CC1[CH]CC2CSC2C1 + hydrogen atom, [H]", "bond_dissociation_enthalpy_kcal_per_mol": 99.5}
{"bond": "C-H", "radicals_formed": "[CH2]C1CCC2CSC2C1 + hydrogen atom, [H]", "bond_dissociation_enthalpy_kcal_per_mol": 102.1}

Nc1csc(C2CC2)n1:

{"bond": "N-H", "radicals_formed": "[NH]c1csc(C2CC2)n1 + hydrogen atom, [H]", "bond_dissociation_enthalpy_kcal_per_mol": 87.7}
{"bond": "C-H", "radicals_formed": "Nc1csc([C]2CC2)n1 + hydrogen atom, [H]", "bond_dissociation_enthalpy_kcal_per_mol": 96.7}
{"bond": "C-N", "radicals_formed": "amino radical, [NH2] + [c]1csc(C2CC2)n1", "bond_dissociation_enthalpy_kcal_per_mol": 106.8}
{"bond": "C-H", "radicals_formed": "Nc1csc(C2[CH]C2)n1 + hydrogen atom, [H]", "bond_dissociation_enthalpy_kcal_per_mol": 108.8}
{"bond": "C-H", "radicals_formed": "Nc1[c]sc(C2CC2)n1 + hydrogen atom, [H]", "bond_dissociation_enthalpy_kcal_per_mol": 113.9}
{"bond": "C-C", "radicals_formed": "Nc1cs[c]n1 + [CH]1CC1", "bond_dissociation_enthalpy_kcal_per_mol": 115.2}

O=C(S)C1CO1:

{"bond": "C-S", "radicals_formed": "O=[C]C1CO1 + sulfanyl radical, [SH]", "bond_dissociation_enthalpy_kcal_per_mol": 76.4}
{"bond": "C-C", "radicals_formed": "O=[C]S + [CH]1CO1", "bond_dissociation_enthalpy_kcal_per_mol": 86.2}
{"bond": "S-H", "radicals_formed": "O=C([S])C1CO1 + hydrogen atom, [H]", "bond_dissociation_enthalpy_kcal_per_mol": 88.7}
{"bond": "C-H", "radicals_formed": "O=C(S)[C]1CO1 + hydrogen atom, [H]", "bond_dissociation_enthalpy_kcal_per_mol": 100.9}
{"bond": "C-H", "radicals_formed": "O=C(S)C1[CH]O1 + hydrogen atom, [H]", "bond_dissociation_enthalpy_kcal_per_mol": 105.0}

CCc1cscc1F:

{"bond": "C-C", "radicals_formed": "methyl radical, [CH3] + [CH2]c1cscc1F", "bond_dissociation_enthalpy_kcal_per_mol": 78.2}
{"bond": "C-H", "radicals_formed": "C[CH]c1cscc1F + hydrogen atom, [H]", "bond_dissociation_enthalpy_kcal_per_mol": 87.7}
{"bond": "C-H", "radicals_formed": "[CH2]Cc1cscc1F + hydrogen atom, [H]", "bond_dissociation_enthalpy_kcal_per_mol": 102.1}
{"bond": "C-C", "radicals_formed": "ethyl radical, [CH2]C + Fc1[c]csc1", "bond_dissociation_enthalpy_kcal_per_mol": 107.3}
{"bond": "C-H", "radicals_formed": "CCc1[c]scc1F + hydrogen atom, [H]", "bond_dissociation_enthalpy_kcal_per_mol": 117.8}
{"bond": "C-H", "radicals_formed": "CCc1cs[c]c1F + hydrogen atom, [H]", "bond_dissociation_enthalpy_kcal_per_mol": 120.0}
{"bond": "C-F", "radicals_formed": "CCc1[c]csc1 + fluorine atom, [F]", "bond_dissociation_enthalpy_kcal_per_mol": 125.8}

[N-]=[N+]=NC(=O)CCCl:

{"bond": "C-N", "radicals_formed": "[N]=[N+]=[N-] + O=[C]CCCl", "bond_dissociation_enthalpy_kcal_per_mol": 78.5}
{"bond": "C-C", "radicals_formed": "[CH2]C(=O)N=[N+]=[N-] + [CH2]Cl", "bond_dissociation_enthalpy_kcal_per_mol": 83.3}
{"bond": "C-Cl", "radicals_formed": "[CH2]CC(=O)N=[N+]=[N-] + chlorine atom, [Cl]", "bond_dissociation_enthalpy_kcal_per_mol": 83.8}
{"bond": "C-C", "radicals_formed": "[N-]=[N+]=N[C]=O + [CH2]CCl", "bond_dissociation_enthalpy_kcal_per_mol": 88.9}
{"bond": "C-H", "radicals_formed": "[N-]=[N+]=NC(=O)[CH]CCl + hydrogen atom, [H]", "bond_dissociation_enthalpy_kcal_per_mol": 94.1}
{"bond": "C-H", "radicals_formed": "[N-]=[N+]=NC(=O)C[CH]Cl + hydrogen atom, [H]", "bond_dissociation_enthalpy_kcal_per_mol": 97.9}

CC(C)(C)CC(N)CF:

{"bond": "C-C", "radicals_formed": "[CH2]C(C)(C)C + N[CH]CF", "bond_dissociation_enthalpy_kcal_per_mol": 80.0}
{"bond": "C-C", "radicals_formed": "CC(C)(C)C[CH]N + [CH2]F", "bond_dissociation_enthalpy_kcal_per_mol": 83.9}
{"bond": "C-C", "radicals_formed": "tert-butyl radical, C[C](C)C + [CH2]C(N)CF", "bond_dissociation_enthalpy_kcal_per_mol": 84.7}
{"bond": "C-C", "radicals_formed": "methyl radical, [CH3] + C[C](C)CC(N)CF", "bond_dissociation_enthalpy_kcal_per_mol": 85.1}
{"bond": "C-N", "radicals_formed": "CC(C)(C)C[CH]CF + amino radical, [NH2]", "bond_dissociation_enthalpy_kcal_per_mol": 85.2}
{"bond": "C-H", "radicals_formed": "CC(C)(C)C[C](N)CF + hydrogen atom, [H]", "bond_dissociation_enthalpy_kcal_per_mol": 88.4}
{"bond": "C-H", "radicals_formed": "CC(C)(C)[CH]C(N)CF + hydrogen atom, [H]", "bond_dissociation_enthalpy_kcal_per_mol": 98.8}
{"bond": "C-H", "radicals_formed": "CC(C)(C)CC(N)[CH]F + hydrogen atom, [H]", "bond_dissociation_enthalpy_kcal_per_mol": 100.2}
{"bond": "N-H", "radicals_formed": "CC(C)(C)CC([NH])CF + hydrogen atom, [H]", "bond_dissociation_enthalpy_kcal_per_mol": 100.8}
{"bond": "C-H", "radicals_formed": "[CH2]C(C)(C)CC(N)CF + hydrogen atom, [H]", "bond_dissociation_enthalpy_kcal_per_mol": 101.8}
{"bond": "C-F", "radicals_formed": "[CH2]C(N)CC(C)(C)C + fluorine atom, [F]", "bond_dissociation_enthalpy_kcal_per_mol": 113.9}

COc1cnnc(S)c1:

{"bond": "C-O", "radicals_formed": "methyl radical, [CH3] + [O]c1cnnc(S)c1", "bond_dissociation_enthalpy_kcal_per_mol": 73.3}
{"bond": "C-S", "radicals_formed": "COc1c[c]nnc1 + sulfanyl radical, [SH]", "bond_dissociation_enthalpy_kcal_per_mol": 85.9}
{"bond": "S-H", "radicals_formed": "COc1cnnc([S])c1 + hydrogen atom, [H]", "bond_dissociation_enthalpy_kcal_per_mol": 87.5}
{"bond": "C-H", "radicals_formed": "[CH2]Oc1cnnc(S)c1 + hydrogen atom, [H]", "bond_dissociation_enthalpy_kcal_per_mol": 99.1}
{"bond": "C-O", "radicals_formed": "methoxy radical, C[O] + Sc1c[c]cnn1", "bond_dissociation_enthalpy_kcal_per_mol": 102.7}
{"bond": "C-H", "radicals_formed": "COc1[c]nnc(S)c1 + hydrogen atom, [H]", "bond_dissociation_enthalpy_kcal_per_mol": 108.1}
{"bond": "C-H", "radicals_formed": "COc1[c]c(S)nnc1 + hydrogen atom, [H]", "bond_dissociation_enthalpy_kcal_per_mol": 111.8}